Conformers, computed (gas phase, atoms numbered as in the SMILES, hydrogens last, machine-learned potential, ±0.4 kJ/mol)

OCCc1cccc(-c2ccc(F)cc2)c1:

conformer	shape	relative energy (kJ/mol)
1	H17-O1-C2-C3 -60°; O1-C2-C3-C4 63°; C2-C3-C4-C5 82°; C7-C8-C9-C10 141°	0.0
2	H17-O1-C2-C3 60°; O1-C2-C3-C4 -62°; C2-C3-C4-C5 92°; C7-C8-C9-C10 141°	0.0
3	H17-O1-C2-C3 -180°; O1-C2-C3-C4 -180°; C2-C3-C4-C5 87°; C7-C8-C9-C10 -39°	4.7
4	H17-O1-C2-C3 -176°; O1-C2-C3-C4 68°; C2-C3-C4-C5 99°; C7-C8-C9-C10 -142°	4.9
5	H17-O1-C2-C3 -180°; O1-C2-C3-C4 180°; C2-C3-C4-C5 -84°; C7-C8-C9-C10 -39°	4.9

OCCc1cccc(C(F)(F)F)c1:

conformer	shape	relative energy (kJ/mol)
1	H14-O1-C2-C3 64°; O1-C2-C3-C4 -62°; C2-C3-C4-C5 95°; C7-C8-C9-F10 -149°	0.0
2	H14-O1-C2-C3 62°; O1-C2-C3-C4 -63°; C2-C3-C4-C5 -81°; C7-C8-C9-F10 -156°	0.5
3	H14-O1-C2-C3 173°; O1-C2-C3-C4 -66°; C2-C3-C4-C5 83°; C7-C8-C9-F10 92°	3.4
4	H14-O1-C2-C3 -179°; O1-C2-C3-C4 -180°; C2-C3-C4-C5 89°; C7-C8-C9-F10 -28°	3.7
5	H14-O1-C2-C3 -179°; O1-C2-C3-C4 -179°; C2-C3-C4-C5 89°; C7-C8-C9-F10 149°	3.8

OCCc1cccc(OC(F)(F)F)c1:

conformer	shape	relative energy (kJ/mol)
1	H15-O1-C2-C3 -60°; O1-C2-C3-C4 63°; C2-C3-C4-C5 -95°; C7-C8-O9-C10 178°; C8-O9-C10-F11 62°	0.0
2	H15-O1-C2-C3 -61°; O1-C2-C3-C4 63°; C2-C3-C4-C5 82°; C7-C8-O9-C10 1°; C8-O9-C10-F11 179°	0.5
3	H15-O1-C2-C3 -62°; O1-C2-C3-C4 63°; C2-C3-C4-C5 82°; C7-C8-O9-C10 172°; C8-O9-C10-F11 65°	0.8
4	H15-O1-C2-C3 180°; O1-C2-C3-C4 180°; C2-C3-C4-C5 89°; C7-C8-O9-C10 -179°; C8-O9-C10-F11 60°	4.3
5	H15-O1-C2-C3 180°; O1-C2-C3-C4 179°; C2-C3-C4-C5 -90°; C7-C8-O9-C10 0°; C8-O9-C10-F11 61°	4.4

OCCc1cccc(S)c1:

conformer	shape	relative energy (kJ/mol)
1	H11-O1-C2-C3 -63°; O1-C2-C3-C4 62°; C2-C3-C4-C5 85°; C7-C8-S9-H19 -178°	0.0
2	H11-O1-C2-C3 61°; O1-C2-C3-C4 -62°; C2-C3-C4-C5 94°; C7-C8-S9-H19 2°	0.2
3	H11-O1-C2-C3 180°; O1-C2-C3-C4 179°; C2-C3-C4-C5 89°; C7-C8-S9-H19 -1°	5.0
4	H11-O1-C2-C3 180°; O1-C2-C3-C4 180°; C2-C3-C4-C5 87°; C7-C8-S9-H19 180°	5.0
5	H11-O1-C2-C3 -172°; O1-C2-C3-C4 69°; C2-C3-C4-C5 99°; C7-C8-S9-H19 -177°	5.5

OCc1cccc(-c2ccccc2)c1:

conformer	shape	relative energy (kJ/mol)
1	H15-O1-C2-C3 -172°; O1-C2-C3-C4 -153°; C6-C7-C8-C9 143°	0.0
2	H15-O1-C2-C3 -173°; O1-C2-C3-C4 28°; C6-C7-C8-C9 39°	0.6

OCc1cccc(-c2ccco2)c1:

conformer	shape	relative energy (kJ/mol)
1	H14-O1-C2-C3 57°; O1-C2-C3-C4 -142°; C6-C7-C8-C9 -178°	0.0
2	H14-O1-C2-C3 -173°; O1-C2-C3-C4 23°; C6-C7-C8-C9 -1°	4.2
3	H14-O1-C2-C3 178°; O1-C2-C3-C4 -75°; C6-C7-C8-C9 5°	6.4